Relaxed molecules, calculated positions (pm). Atoms in the order of the SMILES, hydrogens last

CSCOC(=O)COc1ccccc1:

atom,x (pm),y (pm),z (pm)
C1,-195.6,31.2,-165.7
S2,-182.8,210.1,-184.8
C3,-129.6,250.9,-20.2
O4,4.2,201.5,0.4
C5,44.7,199.5,127.5
O6,-16.5,245.1,220.6
C7,181.0,133.8,142.7
O8,215.5,46.6,38.3
C9,137.5,-64.4,21.9
C10,163.0,-139.1,-92.9
C11,88.9,-253.2,-118.8
C12,-11.6,-293.8,-30.9
C13,-36.2,-218.9,83.0
C14,37.8,-103.9,110.6
H15,-268.1,6.2,-88.4
H16,-98.7,-12.0,-141.9
H17,-230.0,-8.0,-261.1
H18,-130.6,359.2,-9.9
H19,-194.8,206.9,54.9
H20,183.2,85.1,240.2
H21,256.1,212.6,142.0
H22,240.6,-105.6,-160.3
H23,109.3,-310.7,-208.0
H24,-69.4,-382.7,-51.5
H25,-113.7,-249.1,152.2
H26,16.0,-47.6,200.2

Double bond: C5=O6
Aromatic bonds: C9:C10, C9:C14, C10:C11, C11:C12, C12:C13, C13:C14

O=C=C(CF)CCCl:

atom,x (pm),y (pm),z (pm)
O1,235.5,30.8,206.2
C2,163.1,22.3,115.9
C3,82.9,10.5,11.9
C4,94.8,110.5,-97.6
F5,-10.6,202.4,-93.9
C6,-21.7,-98.3,8.3
C7,-161.2,-42.8,31.6
Cl8,-281.9,-174.1,21.3
H9,88.9,61.2,-194.7
H10,187.2,167.3,-91.1
H11,-0.7,-174.6,83.2
H12,-18.4,-147.7,-89.1
H13,-169.9,1.2,130.5
H14,-187.9,31.5,-42.9

Double bonds: O1=C2, C2=C3

O=CC1=C[C@@H]2C=CC[C@H]1C2:

atom,x (pm),y (pm),z (pm)
O1,303.6,140.1,-19.8
C2,248.5,66.2,59.3
C3,104.7,42.3,61.8
C4,43.6,-47.2,141.1
C5,-103.3,-54.1,104.1
C6,-114.9,-151.9,-11.4
C7,-68.8,-117.4,-132.1
C8,-5.4,16.4,-160.0
C9,4.5,103.6,-33.6
C10,-124.7,87.4,47.9
H11,306.7,11.7,135.6
H12,92.6,-112.3,212.3
H13,-169.2,-80.6,186.4
H14,-157.9,-249.7,5.9
H15,-75.5,-187.5,-214.3
H16,-64.2,68.7,-235.8
H17,94.0,2.0,-203.2
H18,28.8,206.4,-59.8
H19,-128.4,160.7,128.4
H20,-215.0,94.9,-12.6

Double bonds: O1=C2, C3=C4, C6=C7

C#C[C@@H](O)CCN:

atom,x (pm),y (pm),z (pm)
C1,254.1,20.5,124.4
C2,145.7,-30.8,112.4
C3,12.8,-92.2,94.5
O4,-85.4,-28.2,173.3
C5,-25.4,-95.7,-53.8
C6,-29.1,41.5,-119.2
N7,-130.7,126.5,-55.3
H8,349.4,65.7,137.1
H9,18.6,-194.8,131.2
H10,-109.7,52.2,124.5
H11,46.3,-158.3,-107.1
H12,-123.3,-143.6,-61.5
H13,-45.3,29.9,-226.8
H14,67.5,90.0,-105.7
H15,-223.5,95.3,-81.0
H16,-122.2,222.0,-87.1

Triple bond: C1#C2

C3 [C@@H]: H9, O4, C5 clockwise seen from C2